A distorted molecule: computed positions (Å), displacements from the relaxed shape (Å), forces (eV/Å, ±0.009) and work on the way back, half of force times distance (eV); atoms in the order of the SMILES, hydrogens last

## C=CCc1cc([SiH3])n[nH]1

atom,x (Å),y (Å),z (Å),dx (Å),dy (Å),dz (Å),Fx (eV/Å),Fy (eV/Å),Fz (eV/Å),work (eV)
C1,-0.211,1.532,-3.327,-0.041,0.044,-0.013,2.492,-3.217,2.637,0.139
C2,0.478,0.600,-2.551,0.032,-0.022,-0.041,-3.544,0.985,-0.982,0.047
C3,-0.246,-0.527,-1.779,0.016,-0.071,-0.036,-1.677,4.386,1.642,0.199
C4,-0.122,-0.300,-0.236,0.026,-0.041,0.029,-0.480,2.684,-2.152,0.092
C5,0.078,-1.119,0.821,0.010,0.015,0.044,-0.365,-1.449,-2.446,0.067
C6,-0.042,-0.369,1.935,-0.081,-0.025,-0.018,1.430,1.125,3.609,0.104
Si7,0.231,-0.952,3.749,-0.019,-0.089,0.026,0.277,3.205,-0.828,0.156
N8,-0.110,0.930,1.588,0.068,-0.011,-0.058,-0.683,0.724,6.684,0.221
N9,-0.282,1.026,0.380,0.007,0.068,0.072,0.541,-5.624,-6.005,0.406
H10,-1.237,1.427,-3.467,0.002,-0.013,0.006,-1.523,0.036,-0.252,0.003
H11,0.342,2.284,-3.782,-0.037,0.030,0.059,0.618,1.294,-0.857,0.017
H12,1.512,0.686,-2.405,-0.006,-0.006,-0.040,1.337,0.121,0.126,0.007
H13,0.108,-1.430,-2.054,-0.056,0.002,-0.071,1.293,-3.064,-0.604,0.018
H14,-1.341,-0.499,-2.031,-0.028,-0.017,0.007,0.959,-0.009,0.074,0.013
H15,0.269,-2.151,0.678,0.042,0.045,-0.023,-0.016,-0.767,0.318,0.021
H16,0.625,-2.289,3.727,-0.019,-0.003,-0.004,0.378,-1.712,0.006,0.001
H17,1.323,-0.087,4.406,0.025,-0.023,0.023,-0.651,-0.659,-0.423,0.005
H18,-0.995,-0.704,4.497,0.015,0.012,0.021,-0.275,-0.201,0.249,0.001
H19,-0.390,1.831,-0.138,0.035,-0.003,0.029,-0.109,2.143,-0.797,0.017

Sum of the work: 1.534 eV. Energy above the relaxed shape: 1.516 eV